## Geometry, calculated (isolated molecules, Å, at the energy minimum)

### C=C(CC)CO/C=C\C(C)(C)C, C11H20O

Rotational constants (GHz): 1.718, 0.405, 0.378

32
C=C(CC)CO/C=C\C(C)(C)C
C -1.45 2.75 -1.98
C -0.67 1.67 -1.96
C -0.95 0.40 -2.70
C -2.22 0.40 -3.53
C 0.61 1.68 -1.17
O 0.59 0.60 -0.25
C 1.78 0.35 0.36
C 1.90 -0.46 1.41
C 0.79 -1.19 2.12
C 1.39 -2.01 3.26
C -0.22 -0.20 2.70
C 0.07 -2.14 1.15
H -2.36 2.79 -2.56
H -1.19 3.63 -1.41
H -0.98 -0.42 -1.98
H -0.09 0.18 -3.35
H -2.35 -0.55 -4.04
H -3.10 0.57 -2.91
H -2.20 1.18 -4.30
H 1.47 1.55 -1.85
H 0.73 2.63 -0.64
H 2.64 0.84 -0.09
H 2.92 -0.60 1.77
H 0.61 -2.56 3.79
H 1.91 -1.37 3.97
H 2.11 -2.74 2.88
H -0.67 0.40 1.91
H 0.27 0.47 3.41
H -1.01 -0.73 3.23
H -0.72 -2.68 1.68
H 0.77 -2.87 0.75
H -0.37 -1.59 0.33

### C=C(CC)CO/C=C/F, C7H11FO

Rotational constants (GHz): 4.782, 0.593, 0.554

20
C=C(CC)CO/C=C/F
C 0.54 -1.96 0.68
C -0.03 -0.78 0.39
C -1.51 -0.53 0.37
C -2.38 -1.74 0.67
C 0.83 0.41 0.10
O 0.49 0.91 -1.19
C 1.17 2.02 -1.57
C 2.10 2.66 -0.87
F 2.67 3.76 -1.41
H -0.05 -2.83 0.93
H 1.61 -2.07 0.67
H -1.73 0.27 1.08
H -1.77 -0.13 -0.61
H -3.43 -1.46 0.63
H -2.18 -2.13 1.67
H -2.22 -2.54 -0.05
H 1.89 0.15 0.13
H 0.64 1.20 0.84
H 0.88 2.36 -2.55
H 2.47 2.43 0.11

### C=C(CC)CO/C=C\F, C7H11FO

Rotational constants (GHz): 2.942, 0.760, 0.698

20
C=C(CC)CO/C=C\F
C -0.88 -0.04 1.79
C -0.61 -0.46 0.55
C -1.33 0.01 -0.68
C -2.41 1.05 -0.44
C 0.47 -1.47 0.32
O 1.45 -1.03 -0.62
C 2.18 0.03 -0.20
C 3.22 0.50 -0.89
F 3.62 -0.07 -2.03
H -0.32 -0.42 2.64
H -1.67 0.66 2.00
H -0.59 0.40 -1.38
H -1.76 -0.87 -1.18
H -2.00 1.95 0.01
H -3.19 0.66 0.22
H -2.88 1.33 -1.38
H 0.96 -1.74 1.26
H 0.06 -2.38 -0.13
H 1.88 0.53 0.71
H 3.80 1.35 -0.58